**Computed conformers (gas phase, atoms numbered as in the SMILES, hydrogens last, from a machine-learned potential, ±0.1 kcal/mol)**

C#C/C=N\OC(=O)CC#C:

conformer,shape,ΔE (kcal/mol)
1,C3-N4-O5-C6 180°; N4-O5-C6-O7 0°; O5-C6-C8-C9 -180°,0.00
2,C3-N4-O5-C6 -178°; N4-O5-C6-O7 0°; O5-C6-C8-C9 -46°,0.18
3,C3-N4-O5-C6 180°; N4-O5-C6-O7 -180°; O5-C6-C8-C9 -180°,0.20
4,C3-N4-O5-C6 -176°; N4-O5-C6-O7 -175°; O5-C6-C8-C9 70°,0.37

S/C=C/C=N/c1ccccc1:

conformer,shape,ΔE (kcal/mol)
1,H12-S1-C2-C3 -176°; C2-C3-C4-N5 180°; C4-N5-C6-C7 42°,0.00
2,H12-S1-C2-C3 -1°; C2-C3-C4-N5 179°; C4-N5-C6-C7 93°,1.02
3,H12-S1-C2-C3 0°; C2-C3-C4-N5 5°; C4-N5-C6-C7 43°,1.69
4,H12-S1-C2-C3 -177°; C2-C3-C4-N5 4°; C4-N5-C6-C7 43°,1.86

S/C=C\C=N/c1ccccc1:

conformer,shape,ΔE (kcal/mol)
1,H12-S1-C2-C3 -178°; C2-C3-C4-N5 180°; C4-N5-C6-C7 88°,0.00
2,H12-S1-C2-C3 -8°; C2-C3-C4-N5 171°; C4-N5-C6-C7 -64°,0.43
3,H12-S1-C2-C3 -7°; C2-C3-C4-N5 171°; C4-N5-C6-C7 125°,0.44

S[C@@H]1CC[C@@H]2CCCCO[C@@H]2N1:

conformer,shape,ΔE (kcal/mol)
1,H13-S1-C2-C3 80°; S1 on C2 axial; C6 on C5 equatorial; O10 on C11 axial,0.00
2,H13-S1-C2-C3 -78°; S1 on C2 axial; C6 on C5 equatorial; O10 on C11 axial,1.11
3,H13-S1-C2-C3 169°; S1 on C2 axial; C6 on C5 equatorial; O10 on C11 axial,2.60
4,H13-S1-C2-C3 61°,5.93
5,H13-S1-C2-C3 178°; S1 on C2 equatorial; C6 on C5 axial; O10 on C11 equatorial,6.78